Electron affinities of radicals, computed (isolated molecules, 298.15 K, machine-learned potential, ±2 kJ/mol):

radical: anion; electron affinity (kJ/mol)
CP(C)C(Cc1cccs1)=N[O]: CP(C)C(Cc1cccs1)=N[O-]; 193.6